Conformers, calculated (gas phase, atoms numbered as in the SMILES, hydrogens last, from a machine-learned potential, ±0.1 kcal/mol):

CS(=O)(=O)/C=C/[C@@H]1C[C@@H]1[N+](=O)[O-]

conformer: shape | energy above the lowest (kcal/mol)
- 1: C1-S2-C5-C6 109°; C5-C6-C7-C8 -153°; C8-C9-N10-O11 163° | 0.00
- 2: C1-S2-C5-C6 -110°; C5-C6-C7-C8 -8°; C8-C9-N10-O11 -8° | 0.34
- 3: C1-S2-C5-C6 108°; C5-C6-C7-C8 136°; C8-C9-N10-O11 169° | 1.22
- 4: C1-S2-C5-C6 113°; C5-C6-C7-C8 -5°; C8-C9-N10-O11 172° | 2.38

CS(=O)(=O)/C=C/[C@@H]1C[C@H]1[N+](=O)[O-]

- 1: C1-S2-C5-C6 114°; C5-C6-C7-C8 -148°; C8-C9-N10-O11 -149° | 0.00
- 2: C1-S2-C5-C6 -114°; C5-C6-C7-C8 -149°; C8-C9-N10-O11 -147° | 0.23
- 3: C1-S2-C5-C6 114°; C5-C6-C7-C8 -16°; C8-C9-N10-O11 -147° | 1.26

CS(=O)(=O)/C=C\[C@@H]1C[C@@H]1[N+](=O)[O-]

- 1: C1-S2-C5-C6 -108°; C5-C6-C7-C8 -150°; C8-C9-N10-O11 -17° | 0.00
- 2: C1-S2-C5-C6 -90°; C5-C6-C7-C8 168°; C8-C9-N10-O11 166° | 0.00
- 3: C1-S2-C5-C6 -100°; C5-C6-C7-C8 162°; C8-C9-N10-O11 166° | 0.00
- 4: C1-S2-C5-C6 -106°; C5-C6-C7-C8 -154°; C8-C9-N10-O11 165° | 0.01
- 5: C1-S2-C5-C6 117°; C5-C6-C7-C8 -150°; C8-C9-N10-O11 162° | 0.45

CS(=O)(=O)/C=C/[C@@H]1C[C@H]1[SiH3]

- 1: C1-S2-C5-C6 113°; C5-C6-C7-C8 -147° | 0.00
- 2: C1-S2-C5-C6 -112°; C5-C6-C7-C8 -149° | 0.02
- 3: C1-S2-C5-C6 -114°; C5-C6-C7-C8 57° | 1.87
- 4: C1-S2-C5-C6 114°; C5-C6-C7-C8 17° | 1.94
- 5: C1-S2-C5-C6 111°; C5-C6-C7-C8 42° | 2.07

CS(=O)(=O)/C=C/[C@@H]1C[C@@H]1c1ccc(C#N)cc1

- 1: C1-S2-C5-C6 -115°; C5-C6-C7-C8 -150°; C8-C9-C10-C11 44° | 0.00
- 2: C1-S2-C5-C6 -113°; C5-C6-C7-C8 -148°; C8-C9-C10-C11 37° | 0.01
- 3: C1-S2-C5-C6 110°; C5-C6-C7-C8 -148°; C8-C9-C10-C11 -154° | 0.01
- 4: C1-S2-C5-C6 111°; C5-C6-C7-C8 -147°; C8-C9-C10-C11 28° | 0.02
- 5: C1-S2-C5-C6 115°; C5-C6-C7-C8 18°; C8-C9-C10-C11 42° | 1.28

CS(=O)(=O)/C=C\[C@@H]1C[C@@H]1c1ccc(C#N)cc1

- 1: C1-S2-C5-C6 101°; C5-C6-C7-C8 -152°; C8-C9-C10-C11 38° | 0.00
- 2: C1-S2-C5-C6 101°; C5-C6-C7-C8 -154°; C8-C9-C10-C11 34° | 0.00
- 3: C1-S2-C5-C6 106°; C5-C6-C7-C8 -154°; C8-C9-C10-C11 -140° | 0.04
- 4: C1-S2-C5-C6 90°; C5-C6-C7-C8 -168°; C8-C9-C10-C11 36° | 0.13
- 5: C1-S2-C5-C6 150°; C5-C6-C7-C8 -179°; C8-C9-C10-C11 -140° | 0.61